Calculated bond lengths and angles (isolated molecules, atoms numbered as in the SMILES, hydrogens last)

**CN(C)Cc1ncnc2cc(S(N)(=O)=O)cnc12**

bond     length (Å)
C1-N2    1.452
N2-C3    1.453
N2-C4    1.458
C4-C5    1.500
C5:N6    1.315
N6:C7    1.361
C7:N8    1.308
N8:C9    1.361
C9:C10   1.415
C10:C11  1.365
C11-S12  1.764
S12-N13  1.638
S12=O14  1.425
S12=O15  1.426
C11:C16  1.420
C16:N17  1.309
N17:C18  1.362
C18:C5   1.426
C18:C9   1.405
C1-H19   1.088
C1-H20   1.101
C1-H21   1.089
C3-H22   1.088
C3-H23   1.088
C3-H24   1.101
C4-H25   1.098
C4-H26   1.088
C7-H27   1.082
C10-H28  1.081
N13-H29  1.009
N13-H30  1.009
C16-H31  1.083

angle       value (degrees)
C1-N2-C3    110.5
C1-N2-C4    110.4
C3-N2-C4    111.0
N2-C4-C5    109.8
C4-C5-N6    119.0
C4-C5-C18   120.3
N6-C5-C18   120.7
C5-N6-C7    117.4
N6-C7-N8    127.7
C7-N8-C9    115.4
N8-C9-C10   119.7
N8-C9-C18   122.0
C10-C9-C18  118.3
C9-C10-C11  117.4

**CN(/C=C/CN)CC(F)(F)F**

bond    length (Å)
C1-N2   1.446
N2-C3   1.387
C3=C4   1.339
C4-C5   1.494
C5-N6   1.465
N2-C7   1.433
C7-C8   1.519
C8-F9   1.339
C8-F10  1.335
C8-F11  1.338
C1-H12  1.087
C1-H13  1.094
C1-H14  1.089
C3-H15  1.084
C4-H16  1.082
C5-H17  1.097
C5-H18  1.092
N6-H19  1.011
N6-H20  1.012
C7-H21  1.090
C7-H22  1.090

angle       value (degrees)
C1-N2-C3    117.9
C1-N2-C7    118.0
C3-N2-C7    117.6
N2-C3-C4    126.6
C3-C4-C5    121.8
C4-C5-N6    109.9
N2-C7-C8    115.1
C7-C8-F9    110.4
C7-C8-F10   112.0
C7-C8-F11   112.0
F9-C8-F10   107.6
F9-C8-F11   107.4
F10-C8-F11  107.3

**COc1coc(CN[C@@H]2CC[C@H](S(N)(=O)=O)C[C@@H]2S(C)(=O)=O)c1**

bond     length (Å)
C1-O2    1.416
O2-C3    1.348
C3:C4    1.360
C4:O5    1.372
O5:C6    1.361
C6-C7    1.491
C7-N8    1.468
N8-C9    1.467
C9-C10   1.529
C10-C11  1.524
C11-C12  1.526
C12-S13  1.780
S13-N14  1.647
S13=O15  1.429
S13=O16  1.430
C12-C17  1.523
C17-C18  1.529
C18-S19  1.799
S19-C20  1.770
S19=O21  1.438
S19=O22  1.435
C6:C23   1.357
C23:C3   1.430
C18-C9   1.535
C1-H24   1.084
C1-H25   1.092
C1-H26   1.092
C4-H27   1.073
C7-H28   1.089
C7-H29   1.089
N8-H30   1.015
C9-H31   1.095
C10-H32  1.094
C10-H33  1.087
C11-H34  1.089
C11-H35  1.092
C12-H36  1.093
N14-H37  1.010
N14-H38  1.010
C17-H39  1.090
C17-H40  1.089
C18-H41  1.095
C20-H42  1.086
C20-H43  1.088
C20-H44  1.085
C23-H45  1.076

angle       value (degrees)
C1-O2-C3    113.6
O2-C3-C4    130.0
O2-C3-C23   123.0
C4-C3-C23   107.0
C3-C4-O5    109.3
C4-O5-C6    107.3
O5-C6-C7    117.4
O5-C6-C23   110.4
C7-C6-C23   132.1
C6-C7-N8    115.4
C7-N8-C9    115.6
N8-C9-C10   112.7
N8-C9-C18   109.2
C10-C9-C18  107.5

**C[Si](C)(CS(C)(=O)=O)c1cncnn1**

bond     length (Å)
C1-Si2   1.857
Si2-C3   1.855
Si2-C4   1.898
C4-S5    1.758
S5-C6    1.766
S5=O7    1.439
S5=O8    1.435
Si2-C9   1.883
C9:C10   1.402
C10:N11  1.322
N11:C12  1.339
C12:N13  1.328
N13:N14  1.334
N14:C9   1.338
C1-H15   1.090
C1-H16   1.091
C1-H17   1.090
C3-H18   1.090
C3-H19   1.091
C3-H20   1.089
C4-H21   1.092
C4-H22   1.089
C6-H23   1.086
C6-H24   1.087
C6-H25   1.086
C10-H26  1.083
C12-H27  1.081

angle       value (degrees)
C1-Si2-C3   112.9
C1-Si2-C4   107.1
C1-Si2-C9   108.8
C3-Si2-C4   112.5
C3-Si2-C9   110.5
C4-Si2-C9   104.6
Si2-C4-S5   110.9
C4-S5-C6    105.2
C4-S5-O7    107.5
C4-S5-O8    108.2
C6-S5-O7    107.7
C6-S5-O8    108.0
O7-S5-O8    119.3
Si2-C9-C10  126.1

**CC(C)[C@@]1(CCc2ncon2)C[C@@H](NCNN)OO1**

bond     length (Å)
C1-C2    1.530
C2-C3    1.527
C2-C4    1.543
C4-C5    1.530
C5-C6    1.530
C6-C7    1.486
C7:N8    1.384
N8:C9    1.290
C9:O10   1.329
O10:N11  1.405
C4-C12   1.542
C12-C13  1.525
C13-N14  1.423
N14-C15  1.444
C15-N16  1.458
N16-N17  1.430
C13-O18  1.446
O18-O19  1.457
O19-C4   1.442
N11:C7   1.303
C1-H20   1.089
C1-H21   1.090
C1-H22   1.087
C2-H23   1.095
C3-H24   1.089
C3-H25   1.090
C3-H26   1.089
C5-H27   1.088
C5-H28   1.093
C6-H29   1.090
C6-H30   1.087
C9-H31   1.076
C12-H32  1.088
C12-H33  1.085
C13-H34  1.091
N14-H35  1.011
C15-H36  1.098
C15-H37  1.088
N16-H38  1.014
N17-H39  1.015
N17-H40  1.009

angle       value (degrees)
C1-C2-C3    108.5
C1-C2-C4    112.5
C3-C2-C4    113.0
C2-C4-C5    111.2
C2-C4-C12   113.6
C2-C4-O19   105.8
C5-C4-C12   111.2
C5-C4-O19   110.5
C12-C4-O19  104.1
C4-C5-C6    115.2
C5-C6-C7    110.0
C6-C7-N8    122.8
C6-C7-N11   122.9
N8-C7-N11   114.3

**CSC[C@@H](O)[C@@H](O)[S@@](C)=O**

bond    length (Å)
C1-S2   1.799
S2-C3   1.808
C3-C4   1.521
C4-O5   1.416
C4-C6   1.535
C6-O7   1.391
C6-S8   1.848
S8-C9   1.785
S8=O10  1.501
C1-H11  1.088
C1-H12  1.088
C1-H13  1.087
C3-H14  1.089
C3-H15  1.092
C4-H16  1.092
O5-H17  0.973
C6-H18  1.090
O7-H19  0.967
C9-H20  1.089
C9-H21  1.087
C9-H22  1.086

angle      value (degrees)
C1-S2-C3   98.3
S2-C3-C4   110.5
C3-C4-O5   111.2
C3-C4-C6   114.6
O5-C4-C6   108.8
C4-C6-O7   109.8
C4-C6-S8   107.6
O7-C6-S8   112.0
C6-S8-C9   97.0
C6-S8-O10  104.7
C9-S8-O10  106.8